## Computed vibrations (gas phase, harmonic)

### C#C[C@@]1(C#N)C[C@@H](S(N)(=O)=O)[C@@H](S(C)(=O)=O)[C@H]1Cl, C9H11ClN2O4S2

Harmonic vibrations (cm^-1): 54, 73, 92, 110, 114, 120, 120, 145, 162, 178, 192, 211, 224, 240, 256, 267, 292, 312, 331, 358, 403, 435, 458, 465, 482, 502, 528, 545, 555, 569, 588, 607, 656, 674, 679, 697, 772, 803, 816, 842, 916, 938, 982, 989, 994, 1032, 1066, 1086, 1104, 1110, 1168, 1184, 1189, 1228, 1251, 1272, 1284, 1312, 1320, 1334, 1354, 1356, 1376, 1401, 1457, 1474, 1488, 1568, 2190, 2288, 3052, 3060, 3076, 3094, 3152, 3164, 3164, 3188, 3459, 3502, 3650
Zero-point energy: 539.5 kJ/mol
Entropy at 298.15 K (vibrations below 60 cm^-1 counted as 60): 572.1 J/(mol K)
Rotational constants (GHz): 0.436, 0.313, 0.261

### C#C[C@@]1(C#N)C[C@@H](S(N)(=O)=O)[C@H](S(C)(=O)=O)[C@H]1Cl, C9H11ClN2O4S2

Harmonic vibrations (cm^-1): 32, 42, 58, 67, 100, 107, 123, 140, 148, 174, 205, 208, 227, 244, 261, 275, 305, 326, 342, 370, 391, 433, 456, 470, 483, 510, 523, 548, 567, 573, 594, 632, 663, 673, 692, 739, 750, 782, 834, 872, 897, 938, 980, 985, 1000, 1064, 1074, 1100, 1110, 1120, 1142, 1174, 1194, 1204, 1221, 1248, 1284, 1311, 1333, 1344, 1356, 1361, 1377, 1420, 1457, 1459, 1498, 1607, 2190, 2297, 3064, 3081, 3087, 3094, 3102, 3156, 3167, 3192, 3459, 3498, 3628
Zero-point energy: 539.6 kJ/mol
Entropy at 298.15 K (vibrations below 60 cm^-1 counted as 60): 582.3 J/(mol K)
Rotational constants (GHz): 0.402, 0.338, 0.233

### C#C[C@@]1(C#N)C[C@H](S(N)(=O)=O)[C@@H](S(C)(=O)=O)[C@H]1Cl, C9H11ClN2O4S2

Harmonic vibrations (cm^-1): 37, 63, 81, 93, 102, 115, 127, 132, 162, 176, 199, 211, 221, 242, 254, 263, 295, 324, 329, 362, 395, 424, 446, 461, 482, 498, 527, 544, 549, 572, 596, 612, 654, 674, 679, 702, 765, 796, 822, 868, 922, 948, 978, 989, 1019, 1033, 1068, 1085, 1094, 1105, 1159, 1168, 1180, 1214, 1240, 1272, 1290, 1323, 1326, 1338, 1353, 1361, 1374, 1409, 1458, 1475, 1493, 1576, 2188, 2289, 3038, 3060, 3095, 3104, 3155, 3162, 3164, 3188, 3459, 3502, 3644
Zero-point energy: 539.2 kJ/mol
Entropy at 298.15 K (vibrations below 60 cm^-1 counted as 60): 577.7 J/(mol K)
Rotational constants (GHz): 0.424, 0.316, 0.244

### C#C[C@@]1(C#N)S[C@@]1(C#N)[C@](C)(N)C(=C)C, C11H11N3S

Harmonic vibrations (cm^-1): 57, 78, 87, 110, 130, 137, 146, 181, 210, 218, 232, 236, 277, 297, 328, 338, 353, 395, 413, 425, 445, 467, 474, 510, 521, 564, 594, 616, 660, 681, 702, 735, 744, 788, 849, 929, 943, 959, 987, 1026, 1049, 1063, 1076, 1146, 1179, 1212, 1257, 1288, 1355, 1410, 1415, 1461, 1488, 1499, 1507, 1520, 1661, 1698, 2175, 2285, 2291, 3042, 3047, 3110, 3124, 3137, 3154, 3157, 3240, 3454, 3516, 3613
Zero-point energy: 511.2 kJ/mol
Entropy at 298.15 K (vibrations below 60 cm^-1 counted as 60): 523.9 J/(mol K)
Rotational constants (GHz): 0.834, 0.493, 0.415